Computed positions (nm), relaxed molecules. Atoms in no particular order

Positions:
C1 0.0973 0.1406 -0.0805
O2 -0.0959 -0.0805 -0.1588
H3 0.1339 0.0974 0.1327
H4 -0.0811 -0.1842 0.0262
C5 0.1205 -0.0062 -0.0595
H6 -0.0389 0.0801 0.3063
C7 0.0427 -0.1062 -0.1378
C8 -0.1102 0.0726 0.2256
H9 0.0936 -0.1415 -0.2271
H10 0.2235 -0.0361 -0.0445
H11 -0.1538 0.0618 0.0211
H12 -0.0797 -0.2898 -0.1247
Cl13 -0.2744 0.0644 0.2791
C14 -0.0586 -0.1939 -0.0792
H15 0.1821 0.2070 -0.0862
C16 -0.0770 0.0699 0.0968
C17 0.0634 0.0780 0.0528
H18 0.0130 0.1666 -0.1426

Bonds of each atom but hydrogen, with their lengths:
C1: C5 0.1501, H15 0.1079, C17 0.1511, H18 0.1079
O2: C7 0.1425, C14 0.1435
C5: C1 0.1501, C7 0.1489, H10 0.1083, C17 0.1515
C7: O2 0.1425, C5 0.1489, H9 0.1087, C14 0.1462
C8: H6 0.1079, Cl13 0.1729, C16 0.1330
Cl13: C8 0.1729
C14: O2 0.1435, H4 0.1082, C7 0.1462, H12 0.1082
C16: C8 0.1330, H11 0.1081, C17 0.1474
C17: C1 0.1511, H3 0.1083, C5 0.1515, C16 0.1474

Double bond: C8=C16

SMILES: Cl/C=C/[C@@H]1C[C@@H]1[C@H]1CO1

Atoms in the order of the SMILES: Cl13, C8, C16, C17, C1, C5, C7, C14, O2

Positions:
H1 -0.2334 0.2056 0.0570
H2 0.1248 -0.1093 0.2112
H3 0.0515 -0.0342 -0.1588
H4 0.0857 -0.4814 -0.0085
H5 0.1283 0.3523 -0.2833
H6 -0.2246 -0.0659 0.0800
H7 -0.0212 0.1625 -0.3022
C8 0.1252 0.2764 -0.2065
C9 0.0324 0.0632 -0.1130
H10 -0.1820 0.0500 -0.1274
S11 -0.0729 -0.2961 -0.0231
C12 0.0819 -0.1816 0.1436
C13 0.0439 0.1712 -0.2157
H14 0.2303 -0.3452 0.1632
H15 0.1915 0.2885 -0.1218
C16 -0.1062 0.0614 -0.0497
C17 -0.0895 0.0801 0.1652
C18 -0.0340 -0.1594 0.0745
H19 -0.0676 0.2655 0.0370
C20 0.1392 -0.3094 0.1177
H21 0.0166 0.0869 0.1883
C22 -0.1286 0.1765 0.0510
H23 0.1085 0.0775 -0.0359
C24 -0.1197 -0.0378 0.0704
H25 -0.1462 0.0846 0.2579
C26 0.0660 -0.3823 0.0287

Bonds of each atom but hydrogen, with their lengths:
C8: H5 0.1080, C13 0.1333, H15 0.1082
C9: H3 0.1093, C13 0.1495, C16 0.1524, H23 0.1093
S11: C18 0.1724, C26 0.1715
C12: H2 0.1079, C18 0.1367, C20 0.1424
C13: H7 0.1086, C8 0.1333, C9 0.1495
C16: C9 0.1524, H10 0.1091, C22 0.1546, C24 0.1564
C17: H21 0.1088, C22 0.1545, C24 0.1543, H25 0.1088
C18: S11 0.1724, C12 0.1367, C24 0.1488
C20: C12 0.1424, H14 0.1079, C26 0.1364
C22: H1 0.1089, C16 0.1546, C17 0.1545, H19 0.1088
C24: H6 0.1090, C16 0.1564, C17 0.1543, C18 0.1488
C26: H4 0.1077, S11 0.1715, C20 0.1364

Double bond: C8=C13
Aromatic bonds: S11:C18, S11:C26, C12:C18, C12:C20, C20:C26

SMILES: C=CC[C@@H]1CC[C@@H]1c1cccs1

Atoms in the order of the SMILES: C8, C13, C9, C16, C22, C17, C24, C18, C12, C20, C26, S11

Positions:
C1 -0.2708 0.0836 -0.0426
N2 0.0601 -0.2654 0.0267
O3 -0.2685 0.0041 -0.1332
H4 0.1998 0.0008 0.1784
C5 0.1184 -0.1891 0.1192
H6 -0.2543 0.0647 0.1692
H7 0.2192 0.1886 0.0307
C8 -0.1883 0.0689 0.0823
S9 -0.0888 0.2188 0.1104
C10 0.1542 -0.0562 0.0987
C11 0.0366 -0.2086 -0.0922
C12 0.1584 0.1466 -0.0491
H13 -0.1267 -0.0204 0.0779
C14 0.1288 0.0020 -0.0249
C15 0.0688 -0.0772 -0.1226
H16 -0.0116 -0.2712 -0.1660
H17 -0.3334 0.1742 -0.0471
H18 0.2099 0.1616 -0.1442
H19 0.0440 -0.0363 -0.2196
S20 0.0070 0.2472 -0.0665
H21 0.1372 -0.2363 0.2148

Bonds of each atom but hydrogen, with their lengths:
C1: O3 0.1206, C8 0.1504, H17 0.1102
N2: C5 0.1333, C11 0.1338
O3: C1 0.1206
C5: N2 0.1333, C10 0.1392, H21 0.1083
C8: C1 0.1504, H6 0.1092, S9 0.1821, H13 0.1086
S9: C8 0.1821, S20 0.2032
C10: H4 0.1081, C5 0.1392, C14 0.1390
C11: N2 0.1338, C15 0.1387, H16 0.1081
C12: H7 0.1088, C14 0.1496, H18 0.1092, S20 0.1826
C14: C10 0.1390, C12 0.1496, C15 0.1393
C15: C11 0.1387, C14 0.1393, H19 0.1082
S20: S9 0.2032, C12 0.1826

Double bond: C1=O3
Aromatic bonds: N2:C5, N2:C11, C5:C10, C10:C14, C11:C15, C14:C15

SMILES: O=CCSSCc1ccncc1

Atoms in the order of the SMILES: O3, C1, C8, S9, S20, C12, C14, C15, C11, N2, C5, C10

Positions:
H1 -0.1297 0.0850 -0.1182
H2 0.0872 -0.2848 0.0849
C3 0.1169 -0.0238 -0.1400
H4 0.0695 0.2294 -0.0716
N5 0.0621 0.2042 0.1343
H6 -0.0288 -0.3882 -0.0136
H7 -0.0051 0.2073 0.2098
C8 -0.0506 -0.1707 -0.0424
H9 0.0799 -0.0404 0.0638
H10 -0.1108 -0.1820 -0.1319
C11 -0.0753 0.0784 -0.0238
N12 0.1891 -0.0109 -0.2294
C13 -0.0059 0.2106 0.0051
C14 0.0225 -0.0394 -0.0289
H15 -0.1479 0.0566 0.0547
O16 -0.1139 -0.2153 0.0770
C17 -0.0031 -0.2907 0.0256
H18 0.1236 0.2835 0.1462
H19 -0.0796 0.2912 -0.0017

Bonds of each atom but hydrogen, with their lengths:
C3: N12 0.1156, C14 0.1466
N5: H7 0.1011, C13 0.1461, H18 0.1011
C8: H10 0.1085, C14 0.1509, O16 0.1423, C17 0.1459
C11: H1 0.1092, C13 0.1521, C14 0.1532, H15 0.1091
N12: C3 0.1156
C13: H4 0.1092, N5 0.1461, C11 0.1521, H19 0.1094
C14: C3 0.1466, C8 0.1509, H9 0.1090, C11 0.1532
O16: C8 0.1423, C17 0.1435
C17: H2 0.1082, H6 0.1082, C8 0.1459, O16 0.1435

Triple bond: C3#N12

SMILES: N#C[C@@H](CCN)[C@H]1CO1

Atoms in the order of the SMILES: N12, C3, C14, C11, C13, N5, C8, C17, O16

Positions:
O1 0.2973 -0.1171 0.0532
C2 0.1388 -0.0950 -0.2610
O3 0.0107 0.1175 0.1793
H4 -0.3386 0.0247 0.0503
H5 0.1486 0.1584 0.0103
H6 0.1415 -0.1804 -0.1939
H7 -0.3787 0.1415 0.1785
O8 -0.0537 0.0071 -0.1196
O9 0.0888 -0.0876 0.1200
O10 0.0823 0.1590 -0.2615
C11 0.1874 0.0710 -0.0416
H12 -0.1168 -0.1531 0.2560
C13 -0.1375 -0.0750 0.1829
H14 -0.2255 0.1561 0.0896
C15 -0.2983 0.0863 0.1310
C16 -0.0093 0.0017 0.1607
O17 -0.2403 0.0046 0.2315
H18 0.0707 -0.1137 -0.3436
S19 0.0727 0.0447 -0.1763
H20 -0.1625 -0.1230 0.0876
C21 0.1995 -0.0489 0.0492
H22 0.2849 0.0916 -0.0846
H23 0.2379 -0.0704 -0.2981

Bonds of each atom but hydrogen, with their lengths:
O1: C21 0.1193
C2: H6 0.1086, H18 0.1087, S19 0.1762, H23 0.1086
O3: C16 0.1190
O8: S19 0.1435
O9: C16 0.1388, C21 0.1370
O10: S19 0.1429
C11: H5 0.1088, S19 0.1789, C21 0.1509, H22 0.1085
C13: H12 0.1090, C16 0.1510, O17 0.1388, H20 0.1096
C15: H4 0.1092, H7 0.1085, H14 0.1090, O17 0.1419
C16: O3 0.1190, O9 0.1388, C13 0.1510
O17: C13 0.1388, C15 0.1419
S19: C2 0.1762, O8 0.1435, O10 0.1429, C11 0.1789
C21: O1 0.1193, O9 0.1370, C11 0.1509

Double bonds: O1=C21, O3=C16, O8=S19, O10=S19

SMILES: COCC(=O)OC(=O)CS(C)(=O)=O

Atoms in the order of the SMILES: C15, O17, C13, C16, O3, O9, C21, O1, C11, S19, C2, O10, O8

Positions:
F1 -0.1571 0.2970 -0.3356
C2 -0.0657 -0.1976 0.1132
H3 -0.1696 0.0229 0.0250
C4 -0.0618 0.0363 0.0185
H5 -0.0416 -0.0373 -0.1827
C6 0.2031 -0.2039 0.1460
C7 0.0017 -0.3079 0.1643
C8 -0.0221 0.0541 -0.1266
O9 -0.1041 0.1603 -0.1777
C10 0.0071 -0.0849 0.0771
C11 -0.0726 0.2018 -0.3011
H12 0.2069 -0.0032 0.0696
H13 -0.0798 0.2632 0.2422
F14 -0.0808 0.1032 -0.3913
F15 0.0514 0.2503 -0.3088
H16 0.0829 0.0815 -0.1345
O17 0.0758 0.2248 0.0791
O18 -0.1129 0.1862 0.1943
H19 -0.0532 -0.3964 0.1936
N20 0.1340 -0.3126 0.1811
H21 -0.1732 -0.1998 0.1025
H22 0.3102 -0.2091 0.1601
C23 -0.0237 0.1598 0.0975
C24 0.1453 -0.0886 0.0942

Bonds of each atom but hydrogen, with their lengths:
F1: C11 0.1319
C2: C7 0.1390, C10 0.1389, H21 0.1081
C4: H3 0.1088, C8 0.1515, C10 0.1512, C23 0.1515
C6: N20 0.1335, H22 0.1081, C24 0.1390
C7: C2 0.1390, H19 0.1082, N20 0.1334
C8: C4 0.1515, H5 0.1090, O9 0.1436, H16 0.1088
O9: C8 0.1436, C11 0.1339
C10: C2 0.1389, C4 0.1512, C24 0.1393
C11: F1 0.1319, O9 0.1339, F14 0.1339, F15 0.1334
F14: C11 0.1339
F15: C11 0.1334
O17: C23 0.1203
O18: H13 0.0965, C23 0.1343
N20: C6 0.1335, C7 0.1334
C23: C4 0.1515, O17 0.1203, O18 0.1343
C24: C6 0.1390, C10 0.1393, H12 0.1081

Double bond: O17=C23
Aromatic bonds: C2:C7, C2:C10, C6:N20, C6:C24, C7:N20, C10:C24

SMILES: O=C(O)[C@@H](COC(F)(F)F)c1ccncc1

Atoms in the order of the SMILES: O17, C23, O18, C4, C8, O9, C11, F1, F14, F15, C10, C2, C7, N20, C6, C24

Positions:
O1 0.0121 -0.2811 -0.0582
H2 -0.2256 0.1133 0.0914
O3 0.1483 0.1658 -0.1534
C4 0.0672 0.1862 -0.0395
H5 0.0145 0.2804 -0.0551
H6 0.1284 0.1971 0.0510
H7 -0.1819 -0.1316 0.0564
H8 0.1706 0.0719 -0.1586
H9 0.1082 -0.0427 0.0988
C10 0.0677 -0.1597 -0.0703
C11 -0.0315 0.0742 -0.0186
H12 0.0487 -0.3352 -0.1293
C13 0.0229 -0.0614 0.0329
C14 -0.1064 -0.0786 0.1142
H15 -0.0985 -0.1237 0.2127
H16 -0.0892 0.0583 -0.1100
O17 0.1469 -0.1331 -0.1577
H18 -0.0774 0.1253 0.1886
C19 -0.1248 0.0746 0.1045

Bonds of each atom but hydrogen, with their lengths:
O1: C10 0.1341, H12 0.0965
O3: C4 0.1413, H8 0.0967
C4: O3 0.1413, H5 0.1091, H6 0.1098, C11 0.1507
C10: O1 0.1341, C13 0.1494, O17 0.1209
C11: C4 0.1507, C13 0.1549, H16 0.1093, C19 0.1545
C13: H9 0.1094, C10 0.1494, C11 0.1549, C14 0.1537
C14: H7 0.1089, C13 0.1537, H15 0.1086, C19 0.1546
O17: C10 0.1209
C19: H2 0.1088, C11 0.1545, C14 0.1546, H18 0.1090

Double bond: C10=O17

SMILES: O=C(O)[C@@H]1CC[C@H]1CO

Atoms in the order of the SMILES: O17, C10, O1, C13, C14, C19, C11, C4, O3

Positions:
H1 0.2364 0.1786 0.2082
C2 -0.1008 -0.1643 0.0301
H3 -0.0387 0.1830 -0.1334
O4 -0.0117 -0.0677 0.0852
C5 0.1697 0.0970 0.1824
H6 -0.1977 -0.1207 0.0063
H7 0.2284 0.0062 0.1674
H8 0.1014 0.0786 0.2655
C9 -0.0668 0.0827 -0.1029
H10 -0.1142 -0.2390 0.1076
N11 0.0972 0.1321 0.0611
N12 -0.0356 -0.0058 -0.2201
O13 -0.1188 -0.0090 -0.3093
H14 -0.1744 0.0770 -0.0895
O15 0.0705 -0.0659 -0.2196
H16 -0.0577 -0.2112 -0.0582
C17 0.0128 0.0479 0.0191

Bonds of each atom but hydrogen, with their lengths:
C2: O4 0.1425, H6 0.1089, H10 0.1085, H16 0.1089
O4: C2 0.1425, C17 0.1354
C5: H1 0.1085, H7 0.1092, H8 0.1091, N11 0.1456
C9: H3 0.1085, N12 0.1501, H14 0.1086, C17 0.1498
N11: C5 0.1456, C17 0.1264
N12: C9 0.1501, O13 0.1220, O15 0.1219
O13: N12 0.1220
O15: N12 0.1219
C17: O4 0.1354, C9 0.1498, N11 0.1264

Double bonds: N11=C17, N12=O13

SMILES: C/N=C(/C[N+](=O)[O-])OC

Atoms in the order of the SMILES: C5, N11, C17, C9, N12, O13, O15, O4, C2